A distorted molecule, calculated positions (Å) and forces (kJ/mol/Å, ±0.9). Atoms in the order of the SMILES, hydrogens last

## N[C@@](O)(C[C@H]1CO1)B(O)O

Energy above the relaxed shape: 61.7 kJ/mol

atom x y z Fx Fy Fz
N1 -1.329 -0.991 -0.530 -0.4 2.0 -0.2
C2 0.048 -0.931 -0.137 10.9 -4.8 -3.8
O3 0.789 -1.969 -0.857 1.5 -5.3 -2.6
C4 0.628 0.429 -0.518 -73.2 48.8 128.0
C5 -0.292 1.595 -0.028 342.3 20.8 -964.1
C6 -0.134 2.851 -0.884 -67.0 -107.4 126.3
O7 -1.224 1.959 -1.129 34.8 8.3 119.8
B8 0.122 -1.282 1.421 1.8 -6.2 -4.1
O9 0.314 -2.572 1.806 -0.7 2.4 0.4
O10 0.001 -0.304 2.355 -1.5 4.1 0.9
H11 -1.463 -0.657 -1.476 0.2 0.3 1.1
H12 -1.691 -1.931 -0.460 0.0 -2.2 0.2
H13 1.724 -1.745 -0.844 -1.6 -0.1 0.7
H14 0.771 0.444 -1.602 -25.2 31.4 10.2
H15 1.608 0.551 -0.047 3.4 -6.3 -1.8
H16 -0.615 1.618 0.867 -233.8 20.8 586.0
H17 -0.407 3.781 -0.402 -9.1 12.8 -16.9
H18 0.584 2.927 -1.691 17.2 -19.2 18.7
H19 0.479 -3.113 1.027 0.3 0.0 -0.2
H20 0.043 -0.656 3.247 0.0 -0.3 1.3